Calculated positions (bohr), a relaxed molecule. Atoms in the order of the SMILES, hydrogens last

atom,x (bohr),y (bohr),z (bohr)
C1,-0.182,4.980,-1.912
O2,-0.533,2.384,-2.511
C3,-1.025,0.715,-0.614
C4,-0.315,1.401,2.040
C5,2.544,1.212,2.521
C6,3.443,-1.517,2.349
C7,3.169,2.340,5.093
N8,-1.919,-1.447,-1.130
C9,-2.460,-2.053,-3.783
B10,-3.628,-4.795,-3.909
O11,-4.300,-5.809,-6.177
O12,-3.952,-6.132,-1.743
H13,0.181,5.915,-3.701
H14,1.420,5.275,-0.655
H15,-1.881,5.778,-1.065
H16,-0.968,3.303,2.498
H17,-1.297,0.088,3.284
H18,3.530,2.304,1.069
H19,2.967,-2.362,0.537
H20,5.485,-1.624,2.607
H21,2.554,-2.652,3.823
H22,2.610,4.320,5.206
H23,5.188,2.219,5.482
H24,2.178,1.314,6.582
H25,-0.737,-1.943,-4.921
H26,-3.738,-0.656,-4.613
H27,-4.972,-7.481,-5.981
H28,-3.358,-5.076,-0.373

SMILES: CO/C(CC(C)C)=N\CB(O)O